**Tautomeric equilibria (calculated, gas phase, 298.15 K, ±1.9 kJ/mol)**

tautomer A,tautomer B,ΔH (A to B) (kJ/mol),ΔG (A to B) (kJ/mol)
C=Cc1cccc2c1=NC(C(=O)OC)C=2,C=Cc1cccc2cc(C(=O)OC)[nH]c12,-142.5,-141.8
C=Cc1cccc2c1=NC(=C(O)OC)C=2,C=Cc1cccc2cc(C(=O)OC)[nH]c12,-131.9,-132.9
CC1C=C(O)N(C(C)(C)C)CC1,CC1CCN(C(C)(C)C)C(=O)C1,-103.0,-103.7
NC1=NC=CC(=CCO)N1,Nc1nccc(CCO)n1,-79.6,-79.1
N=C1NC=CC(=CCO)N1,Nc1nccc(CCO)n1,-96.3,-94.2
NC1=NC(=CCO)C=CN1,Nc1nccc(CCO)n1,-96.9,-94.9
N=c1nc(CCO)cc[nH]1,Nc1nccc(CCO)n1,-67.7,-67.2